Geometry (calculated, isolated molecules, Å, at the energy minimum)

47
C16H24N2O4S
O -3.030 1.706 0.572
C -2.314 1.259 -0.309
H 1.008 0.467 0.818
H -1.319 -2.743 1.543
C 0.322 -2.133 0.320
C -2.345 3.392 -3.234
H -2.019 6.834 -3.418
C -0.689 -0.041 2.065
S 1.010 -3.782 -0.021
C -2.167 1.981 -1.608
H -3.616 7.155 -2.733
H -2.613 -0.688 1.377
H 6.030 -4.478 2.597
H -1.003 0.992 2.208
C 2.611 -3.411 0.790
H 1.396 0.287 2.522
C 2.595 -1.906 1.069
N -1.605 0.118 -0.217
C 3.961 -4.829 2.135
H 4.919 -3.304 3.315
H -1.037 -0.135 -1.010
H 3.409 -3.699 0.104
C -2.859 3.151 -1.996
H 5.310 -3.221 1.593
H -0.862 -0.565 3.009
O -2.542 4.301 -4.171
H 3.810 -5.516 2.965
H -1.770 -2.502 -0.144
C 0.796 -0.129 1.711
O 2.722 -4.151 1.986
H 0.507 -1.518 -0.568
H 4.162 -5.424 1.238
H -3.781 5.748 -4.790
O -1.433 2.472 -3.570
C -1.590 -0.680 1.001
N -1.320 1.563 -2.516
H -4.365 4.860 -3.379
C -2.880 6.378 -2.934
C 1.165 -1.582 1.460
H 0.925 -2.166 2.357
C -3.491 5.328 -3.832
H -3.591 3.693 -1.431
H 2.866 -1.357 0.162
H 3.316 -1.673 1.851
C -1.156 -2.110 0.669
H -2.563 5.954 -1.984
C 5.123 -3.898 2.426
SMILES: CCOc1cc(C(=O)N[C@@H]2CC[C@@H]3C[C@@H](OCC)S[C@H]3C2)no1

47
C16H24N2O4S
C -5.713 -1.743 -1.555
H -0.004 -1.204 2.163
C 3.885 0.785 0.129
C 3.023 -0.091 -0.781
H 1.153 0.942 0.828
H 0.821 -2.593 2.872
H 2.164 -1.061 4.326
C 1.644 -0.690 3.435
C 1.565 1.848 0.387
H 4.627 -1.071 1.012
H 2.319 -0.669 -0.183
H -5.513 -1.730 -0.482
H 2.980 1.259 -2.450
H -0.568 2.360 -1.898
C -0.739 0.502 -1.153
C 4.533 -0.016 1.271
H -5.018 -2.436 -2.033
H 1.657 0.108 -2.434
C 3.046 1.950 0.737
H 1.312 0.332 3.638
N -2.692 1.565 -2.164
H -7.361 -3.094 -1.469
H -7.821 -1.389 -1.380
H 5.522 0.377 1.501
C -4.241 0.003 -1.914
C -7.145 -2.099 -1.852
H 1.026 2.698 0.807
H 3.434 2.910 0.395
H 4.676 1.227 -0.482
C -3.110 -0.519 -1.365
C 1.359 1.808 -1.127
N -0.053 1.621 -1.449
O -5.479 -0.426 -2.078
C 0.481 -1.577 3.064
H -0.248 -1.601 3.874
H -7.325 -2.092 -2.925
H 1.606 2.790 -1.532
H 3.668 -0.802 -1.300
O -0.270 -0.485 -0.604
O -4.029 1.234 -2.395
C 2.265 0.750 -1.799
H -2.943 -1.471 -0.900
H 4.187 -0.103 3.437
C -2.175 0.524 -1.560
C 3.666 0.137 2.505
S 3.286 1.917 2.544
O 2.541 -0.684 2.337
SMILES: CCOc1cc(C(=O)N[C@@H]2CC[C@@H]3C[C@H](OCC)S[C@@H]3C2)no1

37
C15H14N4O4
H -1.359 4.505 -0.713
H 2.517 -6.153 2.276
N 2.532 2.715 -3.016
O -1.849 0.258 0.822
C -1.861 -2.233 2.303
C -1.305 -4.360 3.293
H -1.515 -5.209 3.924
H 4.358 1.757 -3.505
O 0.756 -5.322 2.749
C 0.298 2.741 -1.773
H -2.521 -1.397 2.155
C -0.434 1.928 -0.904
C -0.633 -2.283 1.662
H -1.401 2.208 -0.519
N 1.263 0.187 -0.873
H 1.790 -5.204 0.951
H -2.130 3.723 -2.106
O 3.135 0.692 -2.216
H -0.764 6.462 -2.142
C 3.416 1.780 -2.987
O -0.080 3.935 -2.232
C -1.548 5.774 -2.451
H -3.130 -3.313 3.653
C 1.911 0.984 -1.690
H 0.753 -1.463 0.401
N -0.159 -1.293 0.802
H -1.522 5.681 -3.534
H 2.550 -4.369 2.314
N 0.240 -3.294 1.799
C -0.096 -4.293 2.591
C 1.533 2.228 -2.179
C 0.081 0.696 -0.497
C -2.182 -3.309 3.133
H -2.511 6.187 -2.157
C -0.756 -0.128 0.446
C 1.979 -5.247 2.022
C -1.354 4.428 -1.802
SMILES: CCOc1cc(C(=O)Nc2cccc(OC)n2)nc2ocnc12

34
C13H18O3
C -2.913 -0.095 -0.366
H -3.930 0.369 -2.198
H 2.141 0.969 -3.105
H 1.229 -2.548 -2.169
O -1.664 -0.218 -1.034
C 0.652 -0.485 -2.469
C 0.648 0.556 1.718
H -3.891 -1.354 -1.806
H 2.784 0.640 1.566
C 1.914 -0.090 -3.224
C -0.538 0.010 -0.304
H 1.157 2.337 5.262
C 1.856 0.137 -0.310
H 1.785 -0.295 -4.286
H 2.778 -0.664 -2.886
O 1.769 1.097 3.716
H -4.972 -0.271 -0.920
H 1.262 0.619 5.671
H -2.963 -0.817 0.453
C 1.725 1.424 5.107
C 0.401 -1.989 -2.606
H 2.799 0.072 -0.832
H -0.195 0.035 -2.920
C 1.857 0.461 1.045
H -1.472 0.418 1.605
C -3.992 -0.354 -1.387
H -0.518 -2.281 -2.101
C 0.563 0.896 3.160
H -3.005 0.908 0.057
H 0.321 -2.267 -3.657
C -0.554 0.331 1.045
H 2.758 1.558 5.407
O -0.469 0.986 3.780
C 0.678 -0.096 -1.009
SMILES: CCOc1cc(C(=O)OC)ccc1C(C)C

36
C13H15ClN2O5
H 2.980 0.000 1.488
C -1.017 -2.839 -3.560
H -2.006 1.784 3.144
H 2.904 1.374 0.371
C -0.421 -0.639 -0.677
H 1.659 -0.386 -0.298
O -1.087 -6.385 -2.963
Cl -3.550 0.946 1.176
C -1.074 2.024 2.632
H 0.225 -4.438 -2.586
N -1.531 -5.141 -3.414
C -0.693 -4.227 -3.124
H 4.708 1.710 2.057
O -1.239 -1.976 -2.430
C -0.866 1.085 1.481
C 2.772 1.070 1.412
H -2.564 -0.722 -0.858
C 0.440 0.748 1.085
C -0.125 -1.547 -1.813
O -1.050 5.188 0.860
C -1.722 -0.319 -0.319
H -0.212 -2.427 -4.165
C -1.117 3.465 2.223
H -1.271 4.226 2.984
H 3.525 1.560 3.362
C -1.918 0.540 0.756
H -0.950 5.302 -0.088
O 0.988 -1.870 -2.154
H -1.951 -2.838 -4.111
O 1.429 1.325 1.811
H -1.798 -6.971 -3.231
C 3.666 1.868 2.328
C 0.667 -0.112 0.020
H 3.440 2.929 2.246
N -0.977 3.794 1.003
H -0.265 1.899 3.352
SMILES: CCOc1cc(C(=O)OC/C=N/O)cc(Cl)c1C/C=N/O

36
C13H15ClN2O5
H 0.963 7.681 2.457
H -2.685 -0.985 -1.685
C 0.883 -1.855 -0.244
C 0.292 -4.189 0.449
N -0.491 -3.670 1.305
H -1.643 -0.594 -3.064
C 1.435 0.265 0.827
O -0.890 -1.997 -1.750
H 2.574 4.191 2.507
C -2.659 -2.491 -3.230
H 0.380 -5.270 0.366
C -0.401 0.149 -0.747
H -3.509 -2.082 -3.773
H 2.053 0.820 1.513
O 0.956 2.940 1.121
C 0.096 2.320 0.294
H -0.284 4.467 1.786
C 0.689 4.332 1.316
C 1.785 4.855 2.182
H 2.161 -3.562 -0.311
H -1.960 -2.913 -3.949
C -0.161 -1.205 -0.927
H -1.195 0.668 -1.259
Cl 2.924 -1.847 1.532
O -1.150 -4.670 2.038
H 0.858 -3.578 -1.489
H -3.013 -3.288 -2.579
O -0.820 2.887 -0.249
C 1.650 -1.095 0.628
C 1.108 -3.321 -0.459
N 1.875 6.060 2.584
H -1.682 -4.157 2.650
C -1.997 -1.405 -2.422
O 0.795 6.810 2.092
H 0.659 4.849 0.358
C 0.403 0.876 0.132
SMILES: CCOc1cc(C(=O)OC/C=N\O)cc(Cl)c1C/C=N/O